Geometry and vibrations, calculated (gas phase, Å, at the energy minimum)

O=Cc1cncc(CO)c1, C7H7NO2

17
C7H7NO2
C 0.3214 -0.7868 0.1661
H -1.6317 3.3465 -0.0830
C -0.7946 -0.0056 -0.0671
C 0.5571 1.9220 0.3696
H 1.1394 -2.4573 -1.6648
H 0.4814 -2.7312 1.0471
H 2.4119 -0.7199 0.6660
C -1.8311 2.2684 -0.2075
H 0.6747 2.9960 0.4555
C 1.5187 -0.1330 0.4907
H -1.7517 -0.4386 -0.3290
O 1.2890 -2.8052 -0.7830
O -2.9297 1.8727 -0.5237
C 0.2834 -2.2880 0.0728
H -0.7127 -2.6084 -0.2423
C -0.6773 1.3812 0.0378
N 1.6519 1.1871 0.5948

Frequencies (harmonic, cm-1): 29, 112, 140, 173, 233, 278, 312, 390, 444, 451, 491, 627, 664, 720, 767, 910, 959, 966, 983, 998, 1025, 1044, 1079, 1165, 1182, 1206, 1277, 1288, 1343, 1373, 1414, 1422, 1463, 1496, 1514, 1625, 1649, 1756, 2946, 3033, 3103, 3164, 3177, 3186, 3834
Zero-point energy: 343 kJ/mol
Entropy at 298.15 K (vibrations below 60 cm^-1 counted as 60): 392.4 J/(mol K)
Rotational constants (GHz): 2.490, 0.873, 0.668

C=C(C)[C@H]1O[C@H]1c1ccncc1, C10H11NO

23
C10H11NO
C 1.6613 0.6446 -0.0313
C -1.3924 -0.1268 -1.2864
N 2.0223 1.6571 2.1224
H -3.0893 0.9680 -0.5685
C -2.5875 0.0192 -0.3949
H -3.3042 -0.7861 -0.5655
C 0.4964 -1.5744 -0.2476
C -0.9904 0.8052 -2.1490
H -1.2743 -2.3026 -1.3006
H 0.4706 -1.3129 2.4485
H 0.6555 -2.5608 0.1761
H 1.7817 0.6960 -1.1022
C 1.4306 0.5926 2.6720
H 2.6179 2.5261 0.3600
H -2.2892 -0.0295 0.6543
C 2.1299 1.6620 0.7921
H -0.1213 0.6461 -2.7700
H 1.3540 0.5960 3.7516
O 0.6514 -1.5161 -1.6641
C 1.0402 -0.4523 0.5523
C -0.6690 -1.4130 -1.1438
C 0.9331 -0.4768 1.9406
H -1.5274 1.7383 -2.2459

Frequencies (harmonic, cm-1): 35, 52, 91, 157, 177, 194, 257, 331, 374, 386, 406, 509, 525, 579, 638, 675, 728, 756, 775, 822, 885, 896, 912, 932, 934, 980, 993, 1004, 1008, 1024, 1066, 1087, 1096, 1104, 1140, 1221, 1241, 1252, 1279, 1296, 1354, 1403, 1414, 1438, 1444, 1470, 1489, 1500, 1534, 1610, 1651, 1711, 3027, 3086, 3105, 3131, 3133, 3153, 3170, 3175, 3188, 3225, 3248
Zero-point energy: 493 kJ/mol
Entropy at 298.15 K (vibrations below 60 cm^-1 counted as 60): 428.8 J/(mol K)
Rotational constants (GHz): 1.629, 0.659, 0.638